## Proton affinities of C=CC(=O)OCS, computed (gas phase, 298.15 K, ±1.8 kJ/mol)

ion formed	atom	proton affinity (kJ/mol)
C=CC(=[OH+])OCS	O	818
C=CC(=O)OC[SH2+]	S	755
C=CC(=O)[OH+]CS	O	743